Enthalpies of homolysis (calculated, gas phase, 298.15 K, some bonds left out, ±0.02 eV):

COCNC(=O)C(N)C(=O)OC:

| bond | radicals formed | enthalpy of homolysis (eV) |
| --- | --- | --- |
| C-C | COCN[C]=O + COC(=O)[CH]N | 3.000 |
| C-H | COCNC(=O)[C](N)C(=O)OC + [H] | 3.098 |
| C-N | COCNC(=O)[CH]C(=O)OC + [NH2] | 3.437 |
| C-C | COCNC(=O)[CH]N + CO[C]=O | 3.567 |
| C-O | C[O] + [CH2]NC(=O)C(N)C(=O)OC | 3.573 |
| C-O | [CH3] + COC(=O)C(N)C(=O)NC[O] | 3.679 |
| C-O | COCNC(=O)C(N)C([O])=O + [CH3] | 3.850 |
| C-H | CO[CH]NC(=O)C(N)C(=O)OC + [H] | 4.167 |
| C-H | [CH2]OCNC(=O)C(N)C(=O)OC + [H] | 4.242 |
| C-N | [CH2]OC + COC(=O)C(N)C([NH])=O | 4.321 |
| C-H | [CH2]OC(=O)C(N)C(=O)NCOC + [H] | 4.340 |
| C-N | COC[NH] + COC(=O)C(N)[C]=O | 4.344 |
| C-O | COCNC(=O)C(N)[C]=O + C[O] | 4.407 |
| N-H | COCNC(=O)C([NH])C(=O)OC + [H] | 4.431 |
| N-H | COC[N]C(=O)C(N)C(=O)OC + [H] | 4.914 |

COCNC(=O)C(N)C(C)(C)C:

| bond | radicals formed | enthalpy of homolysis (eV) |
| --- | --- | --- |
| C-C | COCNC(=O)[CH]N + C[C](C)C | 3.279 |
| C-C | COCN[C]=O + CC(C)(C)[CH]N | 3.542 |
| C-O | C[O] + [CH2]NC(=O)C(N)C(C)(C)C | 3.553 |
| C-N | COCNC(=O)[CH]C(C)(C)C + [NH2] | 3.559 |
| C-O | [CH3] + CC(C)(C)C(N)C(=O)NC[O] | 3.656 |
| C-C | COCNC(=O)C(N)[C](C)C + [CH3] | 3.687 |
| C-H | COCNC(=O)[C](N)C(C)(C)C + [H] | 3.724 |
| C-H | CO[CH]NC(=O)C(N)C(C)(C)C + [H] | 4.079 |
| C-H | [CH2]OCNC(=O)C(N)C(C)(C)C + [H] | 4.171 |
| C-N | [CH2]OC + CC(C)(C)C(N)C([NH])=O | 4.219 |
| C-N | COC[NH] + CC(C)(C)C(N)[C]=O | 4.226 |
| N-H | COCNC(=O)C([NH])C(C)(C)C + [H] | 4.344 |
| C-H | [CH2]C(C)(C)C(N)C(=O)NCOC + [H] | 4.386 |
| N-H | COC[N]C(=O)C(N)C(C)(C)C + [H] | 4.789 |

COCNC(=O)C(N)C(C)=O:

| bond | radicals formed | enthalpy of homolysis (eV) |
| --- | --- | --- |
| C-C | COCNC(=O)[CH]N + C[C]=O | 3.253 |
| C-H | COCNC(=O)[C](N)C(C)=O + [H] | 3.404 |
| C-N | COCNC(=O)[CH]C(C)=O + [NH2] | 3.473 |
| C-O | C[O] + [CH2]NC(=O)C(N)C(C)=O | 3.545 |
| C-O | [CH3] + CC(=O)C(N)C(=O)NC[O] | 3.663 |
| C-C | COCNC(=O)C(N)[C]=O + [CH3] | 3.847 |
| C-H | CO[CH]NC(=O)C(N)C(C)=O + [H] | 4.085 |
| C-H | [CH2]C(=O)C(N)C(=O)NCOC + [H] | 4.149 |
| C-H | [CH2]OCNC(=O)C(N)C(C)=O + [H] | 4.191 |
| C-N | [CH2]OC + CC(=O)C(N)C([NH])=O | 4.301 |
| N-H | COCNC(=O)C([NH])C(C)=O + [H] | 4.438 |
| C-N | COC[NH] + CC(=O)C(N)[C]=O | 4.445 |
| N-H | COC[N]C(=O)C(N)C(C)=O + [H] | 4.896 |